Electron affinities of radicals, calculated (isolated molecules, 298.15 K, machine-learned potential, ±2 kJ/mol):

radical                 anion                    electron affinity (kJ/mol)
[C]#CC(C)(C)CF          [C-]#CC(C)(C)CF          307.3
[C]#CC(C)(C)CN(C)C      [C-]#CC(C)(C)CN(C)C      290.0
[C]#CC(C)(C)CNC(C)=O    [C-]#CC(C)(C)CNC(C)=O    330.2
C#CC(C)(C)C[N]C(C)=O    C#CC(C)(C)C[N-]C(C)=O    273.7
C#CC(C)(C)CNC([CH2])=O  C#CC(C)(C)CNC([CH2-])=O  157.3
[C]#CC(C)(C)CO          [C-]#CC(C)(C)CO          316.3
C#CC(C)(C)C[O]          C#CC(C)(C)C[O-]          209.4